Heats of reaction (calculated, isolated molecules, 298.15 K, ±0.8 kcal/mol)

reaction: reaction enthalpy (kcal/mol); ΔG (kcal/mol)
- CC(=O)NC1CCCC1Cc1ccccc1 + ClCl → CC(=O)NC1C(Cl)CCC1Cc1ccccc1 + Cl: -31.6; -31.0
- CC(=O)NC1CCCC1O → CC(=O)NC1CCCC1=O + [H][H]: 14.7; 5.4